## Bond dissociation enthalpies (computed, isolated molecules, 298.15 K, machine-learned potential, ±0.5 kcal/mol)

### NCc1ccc(Cc2ccccc2)nn1

bond: radicals formed | bond dissociation enthalpy (kcal/mol)
C-N: [NH2] + [CH2]c1ccc(Cc2ccccc2)nn1 | 75.6
C-C: [CH2]N + [c]1ccc(Cc2ccccc2)nn1 | 93.9
C-C: NCc1cc[c]nn1 + [CH2]c1ccccc1 | 89.2
C-C: [CH2]c1ccc(CN)nn1 + [c]1ccccc1 | 92.9
N-H: [NH]Cc1ccc(Cc2ccccc2)nn1 + [H] | 99.6
C-H: N[CH]c1ccc(Cc2ccccc2)nn1 + [H] | 81.2
C-H: NCc1[c]cc(Cc2ccccc2)nn1 + [H] | 110.9
C-H: NCc1c[c]c(Cc2ccccc2)nn1 + [H] | 110.9
C-H: NCc1ccc([CH]c2ccccc2)nn1 + [H] | 84.7
C-H: NCc1ccc(Cc2[c]cccc2)nn1 + [H] | 112.4
C-H: NCc1ccc(Cc2c[c]ccc2)nn1 + [H] | 112.5
C-H: NCc1ccc(Cc2cc[c]cc2)nn1 + [H] | 112.9

### NCc1ccc(Cl)nn1

C-N: [NH2] + [CH2]c1ccc(Cl)nn1 | 75.8
C-C: [CH2]N + Clc1cc[c]nn1 | 95.2
C-Cl: NCc1cc[c]nn1 + [Cl] | 92.9
N-H: [NH]Cc1ccc(Cl)nn1 + [H] | 99.8
C-H: N[CH]c1ccc(Cl)nn1 + [H] | 76.4
C-H: NCc1[c]cc(Cl)nn1 + [H] | 111.8
C-H: NCc1c[c]c(Cl)nn1 + [H] | 112.5

### NCc1ccc(F)nn1

C-N: [NH2] + [CH2]c1ccc(F)nn1 | 76.2
C-C: [CH2]N + Fc1cc[c]nn1 | 95.4
C-F: NCc1cc[c]nn1 + [F] | 125.5
N-H: [NH]Cc1ccc(F)nn1 + [H] | 99.9
C-H: N[CH]c1ccc(F)nn1 + [H] | 77.1
C-H: NCc1[c]cc(F)nn1 + [H] | 112.2
C-H: NCc1c[c]c(F)nn1 + [H] | 112.9

### NCc1ccc(N)nn1

C-N: [NH2] + [CH2]c1ccc(N)nn1 | 74.8
C-C: [CH2]N + Nc1cc[c]nn1 | 94.3
C-N: NCc1cc[c]nn1 + [NH2] | 105.7
N-H: [NH]Cc1ccc(N)nn1 + [H] | 99.7
C-H: N[CH]c1ccc(N)nn1 + [H] | 77.6
C-H: NCc1[c]cc(N)nn1 + [H] | 111.2
C-H: NCc1c[c]c(N)nn1 + [H] | 110.5
N-H: [NH]c1ccc(CN)nn1 + [H] | 95.3

### Nc1ccc(-c2ccccc2)nn1

C-N: [NH2] + [c]1ccc(-c2ccccc2)nn1 | 106.3
C-C: Nc1cc[c]nn1 + [c]1ccccc1 | 115.9
N-H: [NH]c1ccc(-c2ccccc2)nn1 + [H] | 94.4
C-H: Nc1[c]cc(-c2ccccc2)nn1 + [H] | 110.5
C-H: Nc1c[c]c(-c2ccccc2)nn1 + [H] | 109.9
C-H: Nc1ccc(-c2[c]cccc2)nn1 + [H] | 111.3
C-H: Nc1ccc(-c2c[c]ccc2)nn1 + [H] | 112.6
C-H: Nc1ccc(-c2cc[c]cc2)nn1 + [H] | 112.9

### Nc1ccc(Br)nn1

C-N: [NH2] + Brc1cc[c]nn1 | 106.9
C-Br: Nc1cc[c]nn1 + [Br] | 78.1
N-H: [NH]c1ccc(Br)nn1 + [H] | 96.2
C-H: Nc1[c]cc(Br)nn1 + [H] | 110.9
C-H: Nc1c[c]c(Br)nn1 + [H] | 112.6

### Nc1ccc(C(=O)O)nn1

C-N: [NH2] + O=C(O)c1cc[c]nn1 | 109.0
C-C: Nc1cc[c]nn1 + O=[C]O | 105.5
C-O: Nc1ccc([C]=O)nn1 + [OH] | 112.8
N-H: [NH]c1ccc(C(=O)O)nn1 + [H] | 98.8
C-H: Nc1[c]cc(C(=O)O)nn1 + [H] | 111.9
C-H: Nc1c[c]c(C(=O)O)nn1 + [H] | 114.6
O-H: Nc1ccc(C([O])=O)nn1 + [H] | 113.3

### Nc1ccc(C2CC2)nn1

C-N: [NH2] + [c]1ccc(C2CC2)nn1 | 105.5
C-C: Nc1cc[c]nn1 + [CH]1CC1 | 112.0
N-H: [NH]c1ccc(C2CC2)nn1 + [H] | 94.1
C-H: Nc1[c]cc(C2CC2)nn1 + [H] | 110.5
C-H: Nc1c[c]c(C2CC2)nn1 + [H] | 111.1
C-H: Nc1ccc([C]2CC2)nn1 + [H] | 100.7
C-H: Nc1ccc(C2[CH]C2)nn1 + [H] | 108.7